Relaxed molecules: calculated positions (Å); atoms in the order of the SMILES, hydrogens last

CC(=O)[C@@H]1CCC=C[C@H]1CC#N:

Double bonds: C2=O3, C7=C8
Triple bond: C11#N12

atom x y z
C1 0.097 0.271 -2.952
C2 0.756 0.567 -1.632
O3 1.849 1.087 -1.564
C4 -0.021 0.182 -0.386
C5 -1.029 1.288 -0.049
C6 -1.946 0.842 1.084
C7 -1.172 0.206 2.200
C8 0.100 -0.177 2.081
C9 0.895 -0.057 0.809
C10 1.792 -1.289 0.604
C11 1.014 -2.506 0.367
N12 0.370 -3.443 0.158
H13 -0.947 0.585 -2.950
H14 0.103 -0.810 -3.106
H15 0.637 0.756 -3.758
H16 -0.585 -0.733 -0.601
H17 -0.473 2.179 0.252
H18 -1.620 1.555 -0.927
H19 -2.692 0.136 0.710
H20 -2.503 1.699 1.468
H21 -1.681 0.059 3.144
H22 0.606 -0.614 2.934
H23 1.580 0.792 0.880
H24 2.453 -1.129 -0.247
H25 2.419 -1.446 1.481

CC[C@@H](CCCO)OC(C)=O:

Double bond: C9=O11

atom x y z
C1 0.329 1.954 -2.293
C2 -0.516 0.712 -2.042
C3 -0.265 0.020 -0.712
C4 1.181 -0.402 -0.506
C5 1.459 -1.196 0.769
C6 1.055 -2.662 0.712
O7 -0.309 -2.880 0.405
O8 -0.624 0.976 0.326
C9 -1.347 0.547 1.363
C10 -1.680 1.680 2.288
O11 -1.687 -0.600 1.542
H12 1.386 1.711 -2.383
H13 0.214 2.674 -1.484
H14 0.024 2.437 -3.220
H15 -1.574 0.974 -2.083
H16 -0.344 -0.025 -2.829
H17 -0.925 -0.837 -0.622
H18 1.478 -0.995 -1.375
H19 1.797 0.498 -0.507
H20 0.979 -0.714 1.624
H21 2.533 -1.168 0.973
H22 1.621 -3.165 -0.073
H23 1.317 -3.139 1.663
H24 -0.840 -2.287 0.950
H25 -0.760 2.154 2.626
H26 -2.241 1.303 3.135
H27 -2.261 2.428 1.754

CC(=O)N/C=C\N(C)CC(C)C:

Double bonds: C2=O3, C5=C6

atom x y z
C1 2.328 -3.065 -0.522
C2 1.505 -2.896 0.730
O3 1.682 -3.564 1.729
N4 0.526 -1.943 0.646
C5 -0.402 -1.718 1.657
C6 -1.331 -0.765 1.542
N7 -1.366 0.077 0.395
C8 -2.732 0.430 0.043
C9 -0.517 1.259 0.571
C10 -0.200 1.990 -0.730
C11 0.701 3.180 -0.424
C12 0.453 1.060 -1.743
H13 3.344 -3.326 -0.240
H14 1.914 -3.888 -1.103
H15 2.334 -2.171 -1.143
H16 0.389 -1.426 -0.208
H17 -0.302 -2.352 2.523
H18 -2.060 -0.612 2.332
H19 -2.750 0.963 -0.906
H20 -3.320 -0.478 -0.066
H21 -3.202 1.066 0.807
H22 0.422 0.921 1.014
H23 -0.978 1.963 1.282
H24 -1.130 2.374 -1.157
H25 0.911 3.753 -1.327
H26 0.243 3.850 0.304
H27 1.655 2.842 -0.015
H28 0.693 1.592 -2.663
H29 -0.200 0.223 -1.990
H30 1.387 0.661 -1.337